Computed forces (±0.00018 hartree/bohr), one bond to hydrogen stretched or pressed. Atoms in the order of the SMILES, hydrogens last

molecule                       bond     relaxed length (bohr)  length (bohr)  force on H, away from its neighbour (hartree/bohr)  energy above the relaxed shape (hartree)
O[C@@H]1C=C[C@@H](Cl)C=C1      C3–H11   2.045                  1.881          0.0754                                              0.0057
CC[C@](N)(O)Cc1ccco1           C1–H12   2.054                  2.467          -0.0779                                             0.0196
COc1ccc(/C=C\C=C/O)cc1         C5–H18   2.046                  1.883          0.0746                                              0.0055
C(=C(\c1ccco1)C1CC1)/c1ccccc1  C15–H29  2.042                  2.451          -0.0810                                             0.0202
CC(=O)OCC#CC1CC1               C1–H13   2.048                  2.663          -0.0917                                             0.0380
COC(=O)CC[C@H](Cl)CC(=O)O      C9–H21   2.068                  2.687          -0.0854                                             0.0359